Computed bond strengths (gas phase, 298.15 K, some bonds left out, machine-learned potential, ±0.4 kcal/mol)

CN=CC(=O)O:

| bond | radicals formed | bond dissociation enthalpy (kcal/mol) |
| --- | --- | --- |
| C-N | [CH3] + [N]=CC(=O)O | 78.9 |
| C-C | [CH]=NC + O=[C]O | 90.7 |
| C-O | CN=C[C]=O + [OH] | 111.8 |
| C-H | [CH2]N=CC(=O)O + [H] | 87.1 |
| C-H | CN=[C]C(=O)O + [H] | 100.0 |

CN=CC(=O)OC:

| bond | radicals formed | bond dissociation enthalpy (kcal/mol) |
| --- | --- | --- |
| C-N | [CH3] + COC(=O)C=[N] | 75.6 |
| C-C | [CH]=NC + CO[C]=O | 88.9 |
| C-O | CN=C[C]=O + C[O] | 100.1 |
| C-H | [CH2]N=CC(=O)OC + [H] | 86.1 |
| C-H | CN=[C]C(=O)OC + [H] | 97.0 |

CN=CC(C)C:

| bond | radicals formed | bond dissociation enthalpy (kcal/mol) |
| --- | --- | --- |
| C-N | [CH3] + CC(C)C=[N] | 73.9 |
| C-C | [CH]=NC + C[CH]C | 88.2 |
| C-C | C[CH]C=NC + [CH3] | 76.3 |
| C-H | [CH2]N=CC(C)C + [H] | 89.3 |
| C-H | CN=[C]C(C)C + [H] | 96.8 |
| C-H | CN=C[C](C)C + [H] | 84.0 |
| C-H | [CH2]C(C)C=NC + [H] | 101.9 |

CN=CC(F)F:

| bond | radicals formed | bond dissociation enthalpy (kcal/mol) |
| --- | --- | --- |
| C-N | [CH3] + [N]=CC(F)F | 77.2 |
| C-C | [CH]=NC + F[CH]F | 91.8 |
| C-F | CN=C[CH]F + [F] | 107.4 |
| C-H | [CH2]N=CC(F)F + [H] | 88.8 |
| C-H | CN=[C]C(F)F + [H] | 99.6 |
| C-H | CN=C[C](F)F + [H] | 93.7 |

CN=CC1CO1:

| bond | radicals formed | bond dissociation enthalpy (kcal/mol) |
| --- | --- | --- |
| C-N | [CH3] + [N]=CC1CO1 | 76.1 |
| C-C | [CH]=NC + [CH]1CO1 | 96.1 |
| C-H | [CH2]N=CC1CO1 + [H] | 88.2 |
| C-H | CN=[C]C1CO1 + [H] | 98.6 |
| C-H | CN=C[C]1CO1 + [H] | 96.7 |
| C-H | CN=CC1[CH]O1 + [H] | 103.6 |

CN=CC=O:

| bond | radicals formed | bond dissociation enthalpy (kcal/mol) |
| --- | --- | --- |
| C-N | [CH3] + [N]=CC=O | 76.7 |
| C-C | [CH]=NC + [CH]=O | 82.6 |
| C-H | [CH2]N=CC=O + [H] | 84.9 |
| C-H | CN=[C]C=O + [H] | 96.8 |
| C-H | CN=C[C]=O + [H] | 92.9 |